**Tautomers (calculated, gas phase, 298.15 K, machine-learned potential, ±0.4 kcal/mol)**

| tautomer A | tautomer B | ΔH (A to B) (kcal/mol) | ΔG (A to B) (kcal/mol) | B at equilibrium (%) |
| --- | --- | --- | --- | --- |
| Nc1cccc(F)c1O | NC1C=CC=C(F)C1=O | 26.5 | 25.8 | <1 |
| Nc1cccn1C=O | N=C1CC=CN1C=O | 4.8 | 4.6 | <1 |
| Nc1ccnc(NO)n1 | Nc1cc[nH]c(=NO)n1 | 7.2 | 6.9 | <1 |
| Nc1ccnc(NO)n1 | Nc1ccnc(=NO)[nH]1 | 13.2 | 12.9 | <1 |
| Nc1ccnc(NO)n1 | N=c1cc[nH]c(NO)n1 | 17.6 | 17.3 | <1 |
| Nc1ccnc(NO)n1 | N=c1cc[nH]c(=NO)[nH]1 | 12.8 | 12.0 | <1 |
| Nc1ccnn1B(O)O | N=C1CC=NN1B(O)O | 12.6 | 12.8 | <1 |
| Nc1ccnn1B(O)O | N=c1cc[nH]n1B(O)O | 15.1 | 15.4 | <1 |
| Nc1ccnnc1 | N=c1cc[nH]nc1 | 8.4 | 8.3 | <1 |
| Nc1ccnnc1Br | N=c1cc[nH]nc1Br | 9.9 | 9.8 | <1 |